## Bonds broken and formed, computed (gas phase, 298.15 K, bond dissociation enthalpies in kcal/mol, machine-learned potential, ±0.5 kcal/mol)

CC(=O)OCCCCF + CCl → CCCOC(C)=O + FCCCl; broken C-C in CC(=O)OCCCCF 91.5, C-Cl in CCl 83.6; formed C-C in CCCOC(C)=O 90.8, C-Cl in FCCCl 84.2; ΔH 175.1 - 175.0 = 0.1 kcal/mol

CC(=O)OCCCCN + ClCl → Cl + CC(=O)OC(Cl)CCCN; broken H-C in CC(=O)OCCCCN 98.0, Cl-Cl in ClCl 57.8; formed H-Cl in Cl 103.0, C-Cl in CC(=O)OC(Cl)CCCN 83.7; ΔH 155.8 - 186.7 = -30.9 kcal/mol